# Conformers (computed, gas phase, atoms numbered as in the SMILES, hydrogens last, machine-learned potential, ±0.4 kJ/mol)

## C[C@]1(C(N)=O)CCC[C@H](N)[C@@H]1[Si](C)(C)C

conformer: shape, relative energy (kJ/mol)
1: C1-C2-C3-N4 -165°; C2-C3-N4-H19 -169°; C8-C9-N10-H28 -59°; C9-C11-Si12-C13 -86°; C1 on C2 axial; C3 on C2 equatorial; N10 on C9 axial; Si12 on C11 equatorial, 0.00
2: C1-C2-C3-N4 -94°; C2-C3-N4-H19 177°; C8-C9-N10-H28 177°; C9-C11-Si12-C13 -86°; C1 on C2 equatorial; C3 on C2 axial; N10 on C9 equatorial; Si12 on C11 axial, 1.32
3: C1-C2-C3-N4 75°; C2-C3-N4-H19 -168°; C8-C9-N10-H28 174°; C9-C11-Si12-C13 34°; C1 on C2 equatorial; C3 on C2 axial; N10 on C9 equatorial; Si12 on C11 axial, 2.57
4: C1-C2-C3-N4 -95°; C2-C3-N4-H19 179°; C8-C9-N10-H28 -65°; C9-C11-Si12-C13 149°; C1 on C2 equatorial; C3 on C2 axial; N10 on C9 equatorial; Si12 on C11 axial, 3.34
5: C1-C2-C3-N4 -24°; C2-C3-N4-H19 -177°; C8-C9-N10-H28 174°; C9-C11-Si12-C13 63°, 4.77

## C[C@]1(C(N)=O)CCC[C@@H](N)[C@H]1[Si](C)(C)C

1: C1-C2-C3-N4 -98°; C2-C3-N4-H19 -26°; C8-C9-N10-H28 175°; C9-C11-Si12-C13 37°; C1 on C2 equatorial; C3 on C2 axial; N10 on C9 axial; Si12 on C11 equatorial, 0.00
2: C1-C2-C3-N4 178°; C2-C3-N4-H19 -23°; C8-C9-N10-H28 -52°; C9-C11-Si12-C13 -151°; C1 on C2 equatorial; C3 on C2 axial; N10 on C9 axial; Si12 on C11 equatorial; hydrogen bond N4-H···N10 1.90 Å, 1.63
3: C1-C2-C3-N4 -6°; C2-C3-N4-H19 -179°; C8-C9-N10-H28 -52°; C9-C11-Si12-C13 -39°; C1 on C2 equatorial; C3 on C2 axial; N10 on C9 axial; Si12 on C11 equatorial; hydrogen bond N10-H···O5 1.96 Å, 4.13
4: C1-C2-C3-N4 -100°; C2-C3-N4-H19 -19°; C8-C9-N10-H28 -173°; C9-C11-Si12-C13 -91°; C1 on C2 axial; C3 on C2 equatorial; N10 on C9 equatorial; Si12 on C11 axial, 11.78

## C=C(C)[C@H]1CCC=C1[SiH3]

1: C1-C2-C4-C5 126°, 0.00
2: C1-C2-C4-C5 -97°, 1.77
3: C1-C2-C4-C5 -96°, 4.37

## NC(=O)[C@]12CCCC[C@]13C[C@@H](C(F)F)CO[C@]3(Cl)CCCC2

1: H23-N1-C2-O3 10°; N1-C2-C4-C5 -171°; C10-C11-C12-F13 -62°; C2 on C4 equatorial; C22 on C4 axial; C10 on C9 axial; C17 on C9 equatorial; C8 on C9 equatorial; C4 on C9 axial; C12 on C11 equatorial; Cl18 on C17 axial; C19 on C17 equatorial; hydrogen bond N1-H···O16 1.96 Å, 0.00
2: H23-N1-C2-O3 170°; N1-C2-C4-C5 -114°; C10-C11-C12-F13 -59°, 5.64
3: H23-N1-C2-O3 9°; N1-C2-C4-C5 12°; C10-C11-C12-F13 -179°; C2 on C4 equatorial; C22 on C4 axial; C10 on C9 axial; C17 on C9 equatorial; C8 on C9 equatorial; C4 on C9 axial; C12 on C11 equatorial; Cl18 on C17 axial; C19 on C17 equatorial, 8.08